Relaxed molecules, calculated positions (Å). Atoms in the order of the SMILES, hydrogens last

{"atoms": ["C", "N", "C", "N", "C", "C", "C", "C", "H", "H", "H", "H", "H", "H", "H", "H", "H", "H", "H", "H", "H", "H"],
 "positions": [[0.897, -2.151, -1.225], [1.178, -0.844, -1.777], [0.468, 0.159, -1.438], [0.835, 1.41, -1.914], [-0.705, 0.171, -0.487], [-0.291, 0.069, 0.987], [0.576, 1.247, 1.408], [-1.533, -0.032, 1.864], [0.999, -2.892, -2.017], [-0.097, -2.26, -0.784], [1.635, -2.396, -0.46], [1.495, 1.364, -2.674], [0.086, 2.064, -2.057], [-1.373, -0.655, -0.731], [-1.277, 1.092, -0.625], [0.293, -0.846, 1.108], [0.02, 2.183, 1.308], [1.472, 1.326, 0.796], [0.876, 1.147, 2.451], [-2.149, -0.888, 1.585], [-1.261, -0.137, 2.914], [-2.144, 0.868, 1.766]]}

Bonds of each atom but hydrogen, with their lengths:
C1: N2 1.446, H9 1.089, H10 1.093, H11 1.091
N2: C1 1.446, C3 1.275
C3: N2 1.275, N4 1.388, C5 1.510
N4: C3 1.388, H12 1.008, H13 1.005
C5: C3 1.510, C6 1.534, H14 1.090, H15 1.093
C6: C5 1.534, C7 1.522, C8 1.524, H16 1.092
C7: C6 1.522, H17 1.093, H18 1.088, H19 1.090
C8: C6 1.524, H20 1.091, H21 1.090, H22 1.092

Double bond: N2=C3

SMILES: C/N=C(/N)CC(C)C


{"atoms": ["C", "C", "C", "C", "C", "C", "C", "O", "N", "O", "H", "H", "H", "H", "H", "H", "H", "H", "H"],
 "positions": [[-2.637, 2.461, 0.479], [-2.09, 1.415, 0.725], [-1.398, 0.157, 1.007], [0.07, 0.243, 0.683], [0.495, 0.533, -0.725], [0.667, -0.718, -1.552], [1.053, -2.003, -0.983], [-0.308, -1.749, -1.368], [0.863, 0.038, 1.664], [2.21, 0.097, 1.261], [-3.127, 3.379, 0.273], [-1.834, -0.639, 0.401], [-1.51, -0.109, 2.057], [-0.263, 1.163, -1.191], [1.437, 1.08, -0.719], [0.913, -0.536, -2.592], [1.57, -2.723, -1.603], [1.216, -2.081, 0.084], [2.67, -0.008, 2.097]]}

Bonds of each atom but hydrogen, with their lengths:
C1: C2 1.206, H11 1.061
C2: C1 1.206, C3 1.463
C3: C2 1.463, C4 1.506, H12 1.091, H13 1.089
C4: C3 1.506, C5 1.499, N9 1.278
C5: C4 1.499, C6 1.509, H14 1.090, H15 1.089
C6: C5 1.509, C7 1.457, O8 1.431, H16 1.084
C7: C6 1.457, O8 1.437, H17 1.082, H18 1.082
O8: C6 1.431, C7 1.437
N9: C4 1.278, O10 1.407
O10: N9 1.407, H19 0.960

Double bond: C4=N9
Triple bond: C1#C2

SMILES: C#CC/C(C[C@H]1CO1)=N/O


{"atoms": ["C", "C", "C", "S", "S", "C", "C", "C", "C", "C", "C", "N", "O", "O", "C", "C", "H", "H", "H", "H", "H", "H", "H", "H", "H", "H", "H"],
 "positions": [[4.247, -0.507, 2.584], [3.807, -1.184, 1.523], [2.501, -1.906, 1.508], [2.813, -3.641, 1.086], [1.375, -1.232, 0.241], [1.086, 0.34, 0.942], [0.094, 1.201, 0.653], [-0.996, 1.052, -0.306], [-0.939, 0.199, -1.416], [-2.014, 0.091, -2.287], [-3.149, 0.846, -2.044], [-4.287, 0.735, -2.963], [-4.175, -0.024, -3.915], [-5.278, 1.407, -2.72], [-3.239, 1.715, -0.967], [-2.157, 1.816, -0.111], [3.674, -0.472, 3.502], [5.191, 0.016, 2.562], [4.378, -1.221, 0.603], [2.012, -1.839, 2.478], [1.524, -3.993, 0.984], [1.816, 0.624, 1.691], [0.082, 2.117, 1.231], [-0.043, -0.364, -1.628], [-1.979, -0.558, -3.148], [-4.138, 2.292, -0.818], [-2.207, 2.491, 0.733]]}

Bonds of each atom but hydrogen, with their lengths:
C1: C2 1.333, H17 1.083, H18 1.079
C2: C1 1.333, C3 1.492, H19 1.083
C3: C2 1.492, S4 1.813, S5 1.824, H20 1.088
S4: C3 1.813, H21 1.340
S5: C3 1.824, C6 1.745
C6: S5 1.745, C7 1.345, H22 1.084
C7: C6 1.345, C8 1.459, H23 1.083
C8: C7 1.459, C9 1.401, C16 1.403
C9: C8 1.401, C10 1.388, H24 1.079
C10: C9 1.388, C11 1.385, H25 1.079
C11: C10 1.385, N12 1.467, C15 1.387
N12: C11 1.467, O13 1.223, O14 1.222
O13: N12 1.223
O14: N12 1.222
C15: C11 1.387, C16 1.383, H26 1.079
C16: C8 1.403, C15 1.383, H27 1.082

Double bonds: C1=C2, C6=C7, N12=O13
Aromatic bonds: C8:C9, C8:C16, C9:C10, C10:C11, C11:C15, C15:C16

SMILES: C=C[C@H](S)S/C=C\c1ccc([N+](=O)[O-])cc1


{"atoms": ["C", "C", "C", "C", "C", "O", "O", "C", "S", "C", "O", "O", "H", "H", "H", "H", "H", "H", "H", "H", "H", "H"],
 "positions": [[-3.215, -1.003, 0.76], [-2.461, -0.01, 0.003], [-1.836, 0.798, -0.637], [-0.987, 1.724, -1.386], [0.451, 1.5, -0.98], [1.106, 2.234, -0.294], [0.893, 0.315, -1.464], [2.166, -0.105, -1.016], [2.025, -1.265, 0.348], [1.231, -0.338, 1.619], [3.374, -1.542, 0.739], [1.148, -2.325, -0.048], [-2.546, -1.777, 1.135], [-3.961, -1.481, 0.128], [-3.723, -0.545, 1.605], [-1.238, 2.758, -1.168], [-1.09, 1.546, -2.456], [2.782, 0.732, -0.697], [2.64, -0.672, -1.814], [0.214, -0.104, 1.311], [1.222, -0.997, 2.486], [1.805, 0.561, 1.823]]}

Bonds of each atom but hydrogen, with their lengths:
C1: C2 1.459, H13 1.090, H14 1.088, H15 1.087
C2: C1 1.459, C3 1.205
C3: C2 1.205, C4 1.463
C4: C3 1.463, C5 1.511, H16 1.086, H17 1.090
C5: C4 1.511, O6 1.199, O7 1.354
O6: C5 1.199
O7: C5 1.354, C8 1.413
C8: O7 1.413, S9 1.796, H18 1.087, H19 1.088
S9: C8 1.796, C10 1.762, O11 1.432, O12 1.432
C10: S9 1.762, H20 1.088, H21 1.089, H22 1.086
O11: S9 1.432
O12: S9 1.432

Double bonds: C5=O6, S9=O11, S9=O12
Triple bond: C2#C3

SMILES: CC#CCC(=O)OCS(C)(=O)=O